Geometry (calculated, isolated molecules, Å, at the energy minimum)

20
C7H9NO2S
H 0.260 4.148 2.174
H 1.835 -1.265 -1.334
C 1.808 0.652 -0.226
N 0.062 3.372 1.569
H -2.328 -3.064 0.966
H -0.829 -2.109 1.013
H -0.930 -3.553 -0.020
C 0.849 1.503 0.251
O 2.271 3.162 1.129
C -0.115 -0.453 -0.923
C 1.137 2.738 1.020
C -1.491 -2.701 0.377
H 2.860 0.841 -0.081
C -1.040 -1.449 -1.554
H -0.434 -2.276 -1.942
C 1.253 -0.470 -0.892
S -0.734 0.939 -0.129
H -0.824 2.911 1.662
O -2.033 -1.925 -0.673
H -1.578 -0.999 -2.387

Structure: COCc1ccc(C(N)=O)s1

21
C8H10O2S
C -1.877 -1.744 -1.937
C 2.140 1.885 0.782
C -1.346 -2.136 0.314
S 0.999 -0.603 0.277
O 3.403 1.216 0.789
C -1.249 0.321 1.072
H -1.451 -0.737 -1.945
C -0.684 -0.819 0.574
O -1.209 -2.583 -1.018
H -2.405 -2.041 0.582
H -0.905 -2.919 0.929
H -1.759 -2.193 -2.918
H -0.559 2.362 1.602
C 3.027 1.941 -0.384
C -0.315 1.382 1.222
H 2.793 1.326 -1.244
H -2.296 0.390 1.331
H 3.603 2.838 -0.571
H -2.942 -1.673 -1.697
C 0.942 1.029 0.819
H 2.090 2.759 1.422

Structure: COCc1ccc([C@@H]2CO2)s1

24
C9H12O2S
H 2.275 -2.536 2.796
H -0.283 2.185 -2.100
C 0.653 0.533 1.351
H 1.818 -4.017 1.922
C -0.644 0.957 0.945
O 2.416 -2.505 0.729
H -1.593 3.136 -1.429
C 2.513 -1.100 0.647
C -1.084 0.315 -0.177
C -2.189 1.244 -2.252
H 3.021 -0.696 1.532
H -1.232 1.699 1.465
H -3.021 1.139 -0.299
S 0.094 -0.809 -0.745
H 0.723 -2.616 1.932
H -2.879 -0.416 -1.124
C 1.187 -0.415 0.527
C 1.769 -2.932 1.910
H 3.133 -0.902 -0.225
H 1.172 0.910 2.221
C -1.323 2.476 -2.253
H -1.424 2.990 -3.203
C -2.366 0.522 -0.920
O -2.736 0.837 -3.250

Structure: COCc1ccc(CC(C)=O)s1